**Deprotonation enthalpies (calculated, isolated molecules, 298.15 K, from a machine-learned potential, ±0.5 kcal/mol)**

C#CCC(C)(OC)OC:

ion formed: atom; deprotonation enthalpy (kcal/mol)
- [C-]#CCC(C)(OC)OC: C; 377.4

C#CCC(C=C)(OC)OC:

- [C-]#CCC(C=C)(OC)OC: C; 377.6

C#CCC(OC)(OC)C(=O)OC:

- [C-]#CCC(OC)(OC)C(=O)OC: C; 373.2

C#CCC(OC)(OC)c1ccc(C#N)cc1:

- [C-]#CCC(OC)(OC)c1ccc(C#N)cc1: C; 369.2

C#CCC(OC)OC:

- [C-]#CCC(OC)OC: C; 377.0

C#CCCC(OC)(OC)OC(C)=O:

- C#CCCC(OC)(OC)OC([CH2-])=O: C; 362.7
- [C-]#CCCC(OC)(OC)OC(C)=O: C; 375.9

C#CCCC(OC)(OC)c1ccccc1:

- [C-]#CCCC(OC)(OC)c1ccccc1: C; 377.8